Computed conformers (isolated molecules, atoms numbered as in the SMILES, hydrogens last, ±0.4 kJ/mol):

**C#CCC(=O)N(C)CCCl**

{"conformer": "1", "shape": "C2-C3-C4-O5 114°; C3-C4-N6-C7 2°; C4-N6-C8-C9 77°; N6-C8-C9-Cl10 63°", "relative_energy_kj_per_mol": 0.00}
{"conformer": "2", "shape": "C2-C3-C4-O5 -108°; C3-C4-N6-C7 5°; C4-N6-C8-C9 -75°; N6-C8-C9-Cl10 -63°", "relative_energy_kj_per_mol": 0.69}
{"conformer": "3", "shape": "C2-C3-C4-O5 114°; C3-C4-N6-C7 3°; C4-N6-C8-C9 -74°; N6-C8-C9-Cl10 -66°", "relative_energy_kj_per_mol": 0.82}
{"conformer": "4", "shape": "C2-C3-C4-O5 111°; C3-C4-N6-C7 8°; C4-N6-C8-C9 -79°; N6-C8-C9-Cl10 -177°", "relative_energy_kj_per_mol": 3.95}
{"conformer": "5", "shape": "C2-C3-C4-O5 -118°; C3-C4-N6-C7 3°; C4-N6-C8-C9 -84°; N6-C8-C9-Cl10 -177°", "relative_energy_kj_per_mol": 4.38}

**C#CCC(=O)N(C)CF**

{"conformer": "1", "shape": "C2-C3-C4-O5 113°; C3-C4-N6-C7 -175°; C4-N6-C8-F9 -82°", "relative_energy_kj_per_mol": 0.00}
{"conformer": "2", "shape": "C2-C3-C4-O5 112°; C3-C4-N6-C7 178°; C4-N6-C8-F9 95°", "relative_energy_kj_per_mol": 5.56}
{"conformer": "3", "shape": "C2-C3-C4-O5 -113°; C3-C4-N6-C7 -10°; C4-N6-C8-F9 96°", "relative_energy_kj_per_mol": 6.35}
{"conformer": "4", "shape": "C2-C3-C4-O5 -2°; C3-C4-N6-C7 173°; C4-N6-C8-F9 79°", "relative_energy_kj_per_mol": 8.60}

**C#CCC(=O)N(C)CN(C)C**

{"conformer": "1", "shape": "C2-C3-C4-O5 112°; C3-C4-N6-C7 5°; C4-N6-C8-N9 -109°; N6-C8-N9-C10 -170°", "relative_energy_kj_per_mol": 0.00}
{"conformer": "2", "shape": "C2-C3-C4-O5 118°; C3-C4-N6-C7 -1°; C4-N6-C8-N9 112°; N6-C8-N9-C10 167°", "relative_energy_kj_per_mol": 0.41}
{"conformer": "3", "shape": "C2-C3-C4-O5 -102°; C3-C4-N6-C7 -176°; C4-N6-C8-N9 76°; N6-C8-N9-C10 63°", "relative_energy_kj_per_mol": 0.46}
{"conformer": "4", "shape": "C2-C3-C4-O5 -111°; C3-C4-N6-C7 4°; C4-N6-C8-N9 95°; N6-C8-N9-C10 64°", "relative_energy_kj_per_mol": 3.15}
{"conformer": "5", "shape": "C2-C3-C4-O5 112°; C3-C4-N6-C7 10°; C4-N6-C8-N9 97°; N6-C8-N9-C10 -67°", "relative_energy_kj_per_mol": 4.28}

**C#CCC(=O)N(C)COC**

{"conformer": "1", "shape": "C2-C3-C4-O5 111°; C3-C4-N6-C7 7°; C4-N6-C8-O9 -104°; N6-C8-O9-C10 69°", "relative_energy_kj_per_mol": 0.00}
{"conformer": "2", "shape": "C2-C3-C4-O5 119°; C3-C4-N6-C7 -4°; C4-N6-C8-O9 108°; N6-C8-O9-C10 -71°", "relative_energy_kj_per_mol": 1.14}
{"conformer": "3", "shape": "C2-C3-C4-O5 -102°; C3-C4-N6-C7 -177°; C4-N6-C8-O9 74°; N6-C8-O9-C10 63°", "relative_energy_kj_per_mol": 3.44}
{"conformer": "4", "shape": "C2-C3-C4-O5 110°; C3-C4-N6-C7 -173°; C4-N6-C8-O9 -80°; N6-C8-O9-C10 -178°", "relative_energy_kj_per_mol": 3.84}
{"conformer": "5", "shape": "C2-C3-C4-O5 101°; C3-C4-N6-C7 -175°; C4-N6-C8-O9 121°; N6-C8-O9-C10 -69°", "relative_energy_kj_per_mol": 5.16}

**C#CCC(=O)N(C)CP(C)C**

{"conformer": "1", "shape": "C2-C3-C4-O5 -106°; C3-C4-N6-C7 2°; C4-N6-C8-P9 105°; N6-C8-P9-C10 -73°", "relative_energy_kj_per_mol": 0.00}
{"conformer": "2", "shape": "C2-C3-C4-O5 116°; C3-C4-N6-C7 1°; C4-N6-C8-P9 104°; N6-C8-P9-C10 -79°", "relative_energy_kj_per_mol": 0.49}
{"conformer": "3", "shape": "C2-C3-C4-O5 -109°; C3-C4-N6-C7 11°; C4-N6-C8-P9 96°; N6-C8-P9-C10 48°", "relative_energy_kj_per_mol": 1.49}
{"conformer": "4", "shape": "C2-C3-C4-O5 111°; C3-C4-N6-C7 11°; C4-N6-C8-P9 97°; N6-C8-P9-C10 48°", "relative_energy_kj_per_mol": 3.57}
{"conformer": "5", "shape": "C2-C3-C4-O5 107°; C3-C4-N6-C7 176°; C4-N6-C8-P9 -115°; N6-C8-P9-C10 180°", "relative_energy_kj_per_mol": 5.18}

**C#CCC(=O)N(C)CS(C)(=O)=O**

{"conformer": "1", "shape": "C2-C3-C4-O5 111°; C3-C4-N6-C7 0°; C4-N6-C8-S9 -95°; N6-C8-S9-C10 64°", "relative_energy_kj_per_mol": 0.00}
{"conformer": "2", "shape": "C2-C3-C4-O5 116°; C3-C4-N6-C7 -2°; C4-N6-C8-S9 97°; N6-C8-S9-C10 -71°", "relative_energy_kj_per_mol": 0.81}
{"conformer": "3", "shape": "C2-C3-C4-O5 111°; C3-C4-N6-C7 -5°; C4-N6-C8-S9 94°; N6-C8-S9-C10 -72°", "relative_energy_kj_per_mol": 1.64}
{"conformer": "4", "shape": "C2-C3-C4-O5 -2°; C3-C4-N6-C7 -6°; C4-N6-C8-S9 93°; N6-C8-S9-C10 -72°", "relative_energy_kj_per_mol": 8.56}